# Calculated geometry (gas phase, Å, at the energy minimum)

## CS(=O)(=O)[C@@H]1CCC[C@H]2CCN[C@]21NCCOc1ccccn1, C16H25N3O3S

48
CS(=O)(=O)[C@@H]1CCC[C@H]2CCN[C@]21NCCOc1ccccn1
C -2.1596 0.7735 -1.4888
C 0.7445 1.3921 2.4451
H -1.3870 3.1526 -3.4758
N 3.5407 -3.0292 -0.2857
H -4.0218 0.2382 1.3904
C 2.2951 -3.5568 1.7036
O -0.2783 3.7615 2.1874
C -1.5283 2.9412 -2.4170
H -4.0228 -0.2102 -1.0780
C 0.3152 -0.7713 -1.5252
H -1.8493 0.0948 -2.2823
S 0.1944 2.6826 1.3668
H 0.0295 1.2698 3.2524
H 1.3761 -3.4222 2.2535
H -2.6378 -0.9115 -0.2569
H -3.9754 1.7322 0.4771
C -0.8620 1.2968 -0.8454
H 0.3593 2.7837 -1.5610
H 2.4470 -0.8634 -1.1907
H 0.8683 0.4731 1.8781
H -3.2607 1.7637 -3.0810
H -2.3072 1.7886 2.3184
C -2.7416 2.0250 -2.1612
C 1.5835 -1.5309 -1.2315
H 1.7771 -2.2737 -2.0047
H 0.4043 -0.3501 -2.5338
H -0.5219 -1.4706 -1.5170
O 1.2582 2.9303 0.4231
H 5.4175 -3.8564 -0.4428
C 3.3334 -4.3326 2.1690
N 0.0991 0.2556 -0.5136
C 4.5418 -3.7909 0.1893
N -0.3827 2.1853 -1.9014
H 3.2503 -4.8368 3.1215
H -1.5740 0.3043 1.6891
H -1.6610 3.9011 -1.9070
H 0.9868 0.7275 -0.3682
C -3.1010 0.0358 -0.5472
H -1.7425 2.9688 0.2217
O 1.4222 -2.1794 0.0316
C 2.4569 -2.9272 0.4602
H -3.4658 2.5186 -1.5137
H 5.3265 -5.0580 1.7251
C -2.1066 1.2155 1.4118
C -1.2239 2.0375 0.4724
H 1.6968 1.7489 2.8314
C -3.4047 0.8315 0.7152
C 4.4916 -4.4589 1.3957

Rotational constants (GHz): 0.405, 0.132, 0.121

## COC(=O)[C@@H]1C[C@@H](C=O)C[C@@H]1OC(F)(F)F, C9H11F3O4

27
COC(=O)[C@@H]1C[C@@H](C=O)C[C@@H]1OC(F)(F)F
C 1.7384 0.8981 3.1993
F 2.9142 1.5176 -1.7246
C 1.6947 1.7594 -1.2786
H -0.4453 1.6683 -0.1050
H 0.5498 -1.9580 -0.5989
C -2.7378 -1.7170 -1.2490
H -1.3834 -0.2552 1.0348
H -0.8687 -2.5474 0.2526
H 1.6547 1.9074 3.5840
H -0.7784 0.5623 -2.5909
C -0.4194 -0.4252 0.5475
F 1.7862 2.6249 -0.2625
H -2.8931 -2.8109 -1.2688
C -0.4602 -1.6968 -0.2914
H 2.7123 0.7389 2.7443
F 1.0086 2.3848 -2.2452
O 1.3613 -1.3472 1.8818
C 0.6516 -0.4161 1.6063
C -0.2485 0.6737 -0.4953
C -1.3170 -1.2806 -1.5123
C -1.1733 0.2475 -1.6297
O 1.1382 0.5999 -0.9190
H -2.1499 0.7111 -1.4910
O 0.7091 0.7786 2.2093
O -3.6540 -0.9779 -0.9837
H 1.5876 0.1681 3.9897
H -0.9777 -1.8085 -2.4037

Rotational constants (GHz): 0.623, 0.430, 0.298

## COC(=O)[C@@H]1C[C@H](C=O)C[C@@H]1OC(F)(F)F, C9H11F3O4

27
COC(=O)[C@@H]1C[C@H](C=O)C[C@@H]1OC(F)(F)F
H 0.1282 0.5375 2.0665
C 0.5682 -0.4086 1.7501
H 0.2418 -0.9116 -1.5897
C 2.4802 1.2166 1.4499
H 2.2675 -1.6190 -0.4134
O 0.1815 0.9856 -0.7397
F 1.3306 1.3420 -2.6158
H -3.7903 0.4416 -0.5652
O 3.1446 1.8518 0.6716
H -0.1564 -2.0433 0.5146
O -2.2768 -0.9775 -0.5693
C 0.1733 1.5140 -1.9690
F -0.7763 0.9761 -2.7462
H 0.5240 -1.0817 2.6021
H -4.2294 -1.1332 0.1194
C 0.5242 -0.4206 -0.6622
O -2.2540 -0.0264 1.4658
C -3.6653 -0.6332 -0.6634
C -0.2213 -0.9536 0.5566
H 2.6466 0.0508 -0.8598
C 1.9833 -0.5763 -0.2703
H 2.1830 1.6519 2.4222
C 2.0087 -0.2031 1.2191
H 2.7142 -0.8313 1.7680
C -1.6840 -0.5865 0.5671
H -3.9827 -0.9696 -1.6429
F -0.0633 2.8076 -1.8660

Rotational constants (GHz): 0.647, 0.487, 0.332